**Conformers of COCC(=O)NCS (calculated, isolated molecules, atoms numbered as in the SMILES, hydrogens last, machine-learned potential, ±0.1 kcal/mol)**

conformer: shape, relative energy (kcal/mol)
1: C1-O2-C3-C4 -180°; O2-C3-C4-O5 177°; C3-C4-N6-C7 174°; C4-N6-C7-S8 -76°; N6-C7-S8-H17 69°, 0.00
2: C1-O2-C3-C4 -79°; O2-C3-C4-O5 156°; C3-C4-N6-C7 172°; C4-N6-C7-S8 -75°; N6-C7-S8-H17 70°, 0.36
3: C1-O2-C3-C4 84°; O2-C3-C4-O5 -169°; C3-C4-N6-C7 172°; C4-N6-C7-S8 -75°; N6-C7-S8-H17 69°, 0.62